Geometry and vibrations (computed, gas phase, Å, at the energy minimum)

N[C@]12CS[C@H](CCC[C@H]3CC[C@H]4NCN[C@]4(NO)C3)C[C@H]1C2, C16H30N4OS

52
C16H30N4OS
N -1.16 -1.96 -1.09
C -2.14 -1.99 -0.03
C -3.36 -1.18 -0.40
S -4.36 -0.59 0.99
C -3.00 0.03 2.03
C -2.18 1.07 1.28
C -1.05 1.70 2.09
C -0.12 2.58 1.24
C 0.47 1.86 0.04
C 1.47 2.74 -0.72
C 1.96 2.08 -2.04
C 1.71 0.59 -1.97
N 2.34 -0.28 -2.97
C 2.09 -1.59 -2.37
N 2.07 -1.44 -0.88
C 2.10 0.00 -0.61
N 3.41 0.49 -0.15
O 4.47 -0.07 -0.95
C 1.11 0.51 0.44
C -2.19 -1.17 2.51
C -1.60 -2.00 1.38
C -2.32 -3.21 0.83
H -0.22 -2.14 -0.75
H -1.38 -2.65 -1.80
H -3.04 -0.33 -1.00
H -4.04 -1.78 -1.02
H -3.51 0.49 2.88
H -1.75 0.60 0.40
H -2.85 1.86 0.91
H -1.47 2.30 2.91
H -0.45 0.92 2.56
H -0.67 3.46 0.89
H 0.69 2.95 1.87
H -0.35 1.64 -0.65
H 1.01 3.70 -0.94
H 2.33 2.93 -0.07
H 3.02 2.27 -2.18
H 1.43 2.49 -2.90
H 0.63 0.40 -2.07
H 3.33 -0.11 -2.93
H 1.11 -1.93 -2.70
H 2.84 -2.31 -2.68
H 2.90 -1.87 -0.50
H 3.56 0.07 0.76
H 5.00 0.70 -1.15
H 0.34 -0.24 0.58
H 1.62 0.63 1.41
H -2.85 -1.79 3.13
H -1.39 -0.83 3.16
H -0.52 -2.10 1.42
H -1.73 -4.08 0.59
H -3.31 -3.40 1.23

Vibrational wavenumbers, cm⁻¹: 38, 45, 59, 73, 90, 105, 135, 150, 164, 178, 202, 222, 227, 240, 262, 267, 293, 296, 320, 339, 345, 363, 377, 388, 398, 406, 424, 427, 449, 477, 489, 508, 523, 596, 625, 680, 691, 701, 728, 749, 766, 779, 783, 795, 816, 839, 848, 877, 878, 896, 914, 916, 929, 942, 946, 950, 961, 971, 991, 995, 1006, 1022, 1022, 1046, 1058, 1068, 1080, 1093, 1104, 1123, 1126, 1139, 1147, 1152, 1164, 1176, 1188, 1195, 1199, 1211, 1218, 1238, 1249, 1260, 1269, 1277, 1295, 1302, 1314, 1319, 1326, 1328, 1338, 1347, 1349, 1358, 1368, 1374, 1375, 1382, 1384, 1394, 1407, 1419, 1421, 1429, 1446, 1471, 1480, 1484, 1489, 1493, 1495, 1498, 1502, 1505, 1509, 1514, 1519, 1673, 3002, 3010, 3020, 3033, 3035, 3040, 3041, 3042, 3050, 3050, 3052, 3054, 3055, 3078, 3082, 3087, 3101, 3102, 3113, 3117, 3123, 3126, 3143, 3221, 3455, 3461, 3515, 3541, 3560, 3829
Zero-point energy: 1227 kJ/mol
Entropy at 298.15 K (vibrations below 60 cm^-1 counted as 60): 619.2 J/(mol K)
Rotational constants (GHz): 0.446, 0.175, 0.149

N[C@]12CS[C@H](CCC[C@H]3CC[C@@H]4NCN[C@@]4(NO)C3)C[C@H]1C2, C16H30N4OS

52
C16H30N4OS
N -2.87 -3.24 5.18
C -2.84 -3.19 3.74
C -1.50 -3.44 3.09
S -1.49 -3.56 1.28
C -2.72 -2.30 0.76
C -2.17 -1.52 -0.44
C -1.00 -0.59 -0.14
C -0.43 0.01 -1.42
C 0.71 1.01 -1.19
C 1.94 0.33 -0.58
C 3.16 1.25 -0.44
C 3.43 1.84 -1.81
N 4.48 2.85 -1.95
C 4.25 3.36 -3.32
N 2.81 3.18 -3.56
C 2.24 2.63 -2.34
N 1.90 3.67 -1.34
O 1.12 4.67 -2.02
C 1.05 1.71 -2.52
C -3.18 -1.41 1.90
C -3.71 -2.15 3.11
C -4.11 -3.61 3.05
H -2.61 -4.16 5.51
H -2.20 -2.58 5.57
H -0.81 -2.66 3.41
H -1.10 -4.40 3.42
H -3.59 -2.87 0.41
H -3.00 -0.95 -0.87
H -1.86 -2.24 -1.20
H -1.32 0.22 0.52
H -0.23 -1.16 0.39
H -1.24 0.52 -1.96
H -0.08 -0.79 -2.07
H 0.37 1.77 -0.49
H 1.69 -0.08 0.40
H 2.21 -0.52 -1.21
H 4.02 0.69 -0.09
H 2.96 2.05 0.28
H 3.57 1.01 -2.52
H 5.40 2.44 -1.87
H 4.55 4.41 -3.38
H 4.82 2.79 -4.06
H 2.35 4.05 -3.79
H 2.77 4.15 -1.13
H 0.31 4.68 -1.51
H 0.18 2.28 -2.87
H 1.29 0.98 -3.28
H -3.96 -0.75 1.50
H -2.36 -0.76 2.22
H -4.27 -1.55 3.81
H -4.03 -4.14 2.12
H -4.92 -3.91 3.70

Vibrational wavenumbers, cm⁻¹: 12, 26, 27, 65, 74, 87, 112, 120, 138, 154, 165, 196, 214, 224, 245, 272, 277, 281, 304, 307, 318, 321, 351, 367, 380, 389, 431, 441, 477, 490, 514, 538, 545, 571, 608, 628, 660, 694, 700, 741, 780, 785, 793, 805, 822, 841, 851, 878, 898, 905, 914, 922, 933, 945, 968, 972, 973, 995, 999, 1004, 1035, 1038, 1041, 1060, 1064, 1075, 1085, 1097, 1108, 1118, 1123, 1130, 1136, 1139, 1166, 1174, 1186, 1200, 1221, 1223, 1232, 1239, 1247, 1260, 1267, 1281, 1299, 1302, 1306, 1312, 1320, 1327, 1330, 1331, 1344, 1350, 1352, 1363, 1376, 1390, 1397, 1403, 1406, 1414, 1416, 1426, 1447, 1449, 1476, 1484, 1485, 1490, 1492, 1494, 1501, 1502, 1511, 1512, 1553, 1661, 2941, 2989, 3000, 3004, 3008, 3018, 3021, 3027, 3028, 3037, 3041, 3043, 3045, 3050, 3061, 3064, 3075, 3080, 3086, 3091, 3100, 3154, 3169, 3248, 3474, 3486, 3541, 3556, 3571, 3843
Zero-point energy: 1223 kJ/mol
Entropy at 298.15 K (vibrations below 60 cm^-1 counted as 60): 640.4 J/(mol K)
Rotational constants (GHz): 0.696, 0.081, 0.080

N[C@]12CS[C@H](CCC[C@@H]3CC[C@H]4NCN[C@@]4(NO)C3)C[C@@H]1C2, C16H30N4OS

52
C16H30N4OS
N 1.24 -4.36 3.62
C 1.62 -5.00 2.39
C 3.10 -4.92 2.18
S 3.41 -3.12 1.86
C 2.03 -2.53 0.76
C 2.03 -1.01 0.91
C 1.07 -0.31 -0.04
C 1.22 1.21 0.03
C 0.26 1.98 -0.88
C 0.60 3.47 -0.90
C -0.31 4.21 -1.87
C -1.78 4.11 -1.48
N -2.64 4.49 -2.60
C -2.76 3.27 -3.40
N -2.49 2.11 -2.51
C -2.20 2.65 -1.19
N -3.52 2.69 -0.54
O -3.35 3.04 0.85
C -1.19 1.80 -0.43
C 0.63 -3.16 1.00
C 0.94 -4.63 1.09
C 0.55 -5.88 1.83
H 1.61 -3.42 3.67
H 0.24 -4.31 3.74
H 3.70 -5.15 3.07
H 3.44 -5.52 1.34
H 2.32 -2.78 -0.26
H 1.78 -0.75 1.94
H 3.05 -0.64 0.74
H 1.25 -0.64 -1.06
H 0.05 -0.59 0.21
H 1.07 1.55 1.06
H 2.24 1.47 -0.25
H 0.37 1.59 -1.90
H 1.64 3.60 -1.19
H 0.48 3.87 0.11
H -0.05 5.27 -1.94
H -0.18 3.80 -2.87
H -1.99 4.74 -0.62
H -3.55 4.69 -2.23
H -2.05 3.27 -4.23
H -3.77 3.21 -3.82
H -1.70 1.59 -2.85
H -3.85 1.72 -0.52
H -3.97 3.76 0.96
H -1.26 2.09 0.63
H -1.51 0.76 -0.50
H 0.18 -2.78 1.92
H -0.02 -2.89 0.17
H 1.56 -4.91 0.24
H 0.78 -6.80 1.32
H -0.35 -5.93 2.43

Vibrational wavenumbers, cm⁻¹: 13, 21, 33, 54, 91, 107, 114, 115, 135, 160, 164, 192, 207, 239, 266, 269, 296, 303, 318, 330, 347, 357, 370, 371, 409, 412, 443, 449, 469, 477, 484, 496, 530, 547, 602, 652, 683, 688, 701, 748, 762, 766, 796, 817, 824, 845, 847, 851, 859, 876, 898, 919, 933, 943, 954, 965, 976, 982, 999, 1016, 1025, 1033, 1053, 1055, 1065, 1077, 1086, 1088, 1102, 1102, 1109, 1113, 1130, 1136, 1154, 1156, 1182, 1189, 1202, 1207, 1226, 1231, 1246, 1253, 1260, 1265, 1276, 1296, 1305, 1318, 1322, 1328, 1333, 1338, 1345, 1348, 1366, 1369, 1378, 1390, 1395, 1399, 1400, 1408, 1414, 1456, 1460, 1462, 1480, 1482, 1488, 1489, 1491, 1494, 1495, 1502, 1507, 1511, 1540, 1645, 2974, 3006, 3012, 3015, 3023, 3029, 3030, 3031, 3041, 3043, 3048, 3061, 3062, 3070, 3077, 3085, 3087, 3091, 3095, 3101, 3101, 3130, 3132, 3221, 3471, 3492, 3534, 3556, 3602, 3841
Zero-point energy: 1223 kJ/mol
Entropy at 298.15 K (vibrations below 60 cm^-1 counted as 60): 634.7 J/(mol K)
Rotational constants (GHz): 0.598, 0.085, 0.081

CCN(C#N)c1nc(/C=N/OCCO)nn1CO, C9H14N6O3

32
C9H14N6O3
C -2.75 -0.12 1.86
C -2.77 0.55 0.50
N -1.85 1.71 0.45
C -2.32 2.92 0.77
N -2.72 3.98 1.03
C -0.50 1.49 0.23
N -0.01 0.29 0.02
C 1.31 0.56 -0.19
C 2.31 -0.46 -0.48
N 1.95 -1.68 -0.48
O 3.01 -2.52 -0.80
C 2.57 -3.88 -0.73
C 1.37 -4.17 -1.61
O 0.14 -3.77 -1.03
N 1.64 1.83 -0.13
N 0.46 2.44 0.16
C 0.42 3.90 0.26
O -0.27 4.50 -0.79
H -3.05 0.57 2.64
H -1.75 -0.50 2.08
H -3.44 -0.97 1.85
H -2.45 -0.13 -0.28
H -3.76 0.94 0.26
H 3.32 -0.15 -0.69
H 2.34 -4.13 0.31
H 3.43 -4.45 -1.07
H 1.52 -3.70 -2.58
H 1.30 -5.24 -1.76
H 0.26 -2.86 -0.74
H 1.46 4.19 0.22
H -0.01 4.17 1.23
H -1.17 4.67 -0.51

Vibrational wavenumbers, cm⁻¹: 17, 24, 37, 51, 59, 83, 98, 123, 145, 151, 166, 188, 214, 243, 263, 270, 327, 334, 357, 388, 410, 437, 470, 476, 512, 526, 558, 570, 604, 649, 698, 750, 763, 795, 822, 878, 944, 950, 954, 982, 1011, 1032, 1052, 1093, 1112, 1114, 1119, 1136, 1150, 1189, 1244, 1255, 1284, 1294, 1320, 1340, 1379, 1383, 1396, 1402, 1408, 1425, 1429, 1442, 1460, 1487, 1489, 1499, 1502, 1502, 1512, 1521, 1547, 1600, 1678, 2278, 3012, 3050, 3052, 3088, 3090, 3092, 3125, 3127, 3141, 3157, 3162, 3166, 3752, 3791
Zero-point energy: 665 kJ/mol
Entropy at 298.15 K (vibrations below 60 cm^-1 counted as 60): 585.2 J/(mol K)
Rotational constants (GHz): 0.744, 0.212, 0.173

CCN(C#N)c1nc(/C=N\OCCO)nn1CO, C9H14N6O3

32
C9H14N6O3
C -2.27 -1.01 1.45
C -1.91 -1.46 0.05
N -1.85 -0.33 -0.91
C -3.01 0.21 -1.28
N -4.01 0.69 -1.63
C -0.69 0.42 -0.98
N 0.37 0.20 -0.24
C 1.25 1.15 -0.68
C 2.58 1.39 -0.12
N 3.36 0.54 0.43
O 2.89 -0.76 0.28
C 3.27 -1.54 1.42
C 2.29 -1.29 2.54
O 0.96 -1.53 2.10
N 0.77 1.94 -1.63
N -0.48 1.45 -1.84
C -1.33 2.05 -2.87
O -2.19 3.02 -2.38
H -2.30 -1.88 2.11
H -1.52 -0.32 1.84
H -3.25 -0.53 1.46
H -2.64 -2.16 -0.35
H -0.93 -1.93 0.02
H 2.94 2.41 -0.15
H 4.29 -1.29 1.71
H 3.21 -2.57 1.07
H 2.40 -0.26 2.90
H 2.49 -1.97 3.36
H 0.82 -0.98 1.32
H -0.63 2.52 -3.55
H -1.85 1.24 -3.38
H -3.01 2.59 -2.10

Vibrational wavenumbers, cm⁻¹: 25, 32, 57, 78, 91, 97, 110, 121, 154, 163, 171, 199, 215, 240, 262, 291, 320, 334, 391, 418, 437, 483, 496, 520, 527, 541, 584, 638, 649, 655, 710, 751, 780, 802, 817, 880, 904, 920, 942, 963, 1001, 1024, 1048, 1088, 1114, 1117, 1124, 1147, 1149, 1187, 1243, 1254, 1282, 1294, 1324, 1338, 1368, 1387, 1390, 1402, 1410, 1424, 1427, 1437, 1466, 1479, 1482, 1497, 1503, 1505, 1509, 1511, 1540, 1594, 1676, 2281, 3013, 3051, 3057, 3080, 3088, 3097, 3129, 3131, 3146, 3158, 3166, 3204, 3625, 3777
Zero-point energy: 667 kJ/mol
Entropy at 298.15 K (vibrations below 60 cm^-1 counted as 60): 569.5 J/(mol K)
Rotational constants (GHz): 0.685, 0.295, 0.218